Geometry and vibrations (calculated, isolated molecules, Å, at the energy minimum)

**O=C(O)[C@@H]1OCC[C@H]2CCC[C@@H]21, C9H14O3**

26
C9H14O3
H -0.9680 -0.0912 -2.3630
C 0.2150 0.4349 0.8420
C 0.4039 1.9191 0.6048
H 1.3969 -2.3964 -2.7468
O 0.5972 -1.8789 -2.5859
H -0.0296 -2.1733 0.0232
C 0.9981 -0.7435 -1.9753
C -0.4559 -0.0272 2.1330
H -2.1035 -1.4640 2.0828
C -0.1944 0.1332 -1.6304
H 0.2356 -0.0669 2.9732
H -1.2497 0.6744 2.3971
H -1.7689 -2.0701 -0.2010
C -0.9130 -1.5767 0.2564
C 0.9303 2.1123 -0.8096
H 1.1883 -0.0613 0.7484
H 1.9385 1.7048 -0.8914
C -0.7103 -0.1438 -0.2217
H -0.5416 -2.2172 2.3148
C -1.0563 -1.4158 1.7885
O 0.0885 1.5074 -1.7970
H 0.9528 3.1640 -1.0850
H -1.6644 0.3912 -0.1487
H -0.5535 2.4345 0.7203
O 2.1542 -0.5092 -1.7401
H 1.1099 2.3597 1.3116

Harmonic vibrations (cm^-1): 44, 83, 103, 131, 189, 245, 311, 327, 344, 372, 458, 487, 521, 604, 618, 638, 717, 767, 800, 813, 853, 890, 915, 925, 939, 984, 1001, 1028, 1039, 1088, 1120, 1135, 1136, 1156, 1191, 1196, 1201, 1252, 1268, 1272, 1299, 1305, 1320, 1326, 1330, 1343, 1354, 1368, 1393, 1411, 1414, 1439, 1486, 1494, 1501, 1515, 1522, 1816, 3001, 3013, 3028, 3042, 3051, 3060, 3068, 3082, 3094, 3095, 3105, 3120, 3122, 3763
Zero-point energy: 142.2 kcal/mol
Entropy at 298.15 K (vibrations below 60 cm^-1 counted as 60): 424.2 J/(mol K)
Rotational constants (GHz): 1.276, 0.920, 0.646

**CS(=O)(=O)[C@@H]1CCCN[C@@H]2SCCC[C@H]21, C10H19NO2S2**

34
C10H19NO2S2
O -0.5068 -2.6748 0.2889
C 3.0223 2.0443 0.7220
H -3.1772 -2.0566 -0.2759
C -1.1950 -0.7928 -2.1194
H -3.5459 -1.2226 1.2744
C 0.5545 0.2476 0.6314
S -1.2459 -1.7064 1.0551
H -1.4089 -1.8157 -1.8094
H 2.1066 2.7199 2.5388
N 1.2577 -0.8061 -1.5367
H 2.4931 1.0015 2.5163
H 1.0090 1.2253 -1.2396
H 1.1378 -1.6508 -0.9905
H 2.6844 2.8992 0.1310
C 0.6786 1.5115 1.4886
C 0.2561 -0.7142 -2.5845
H 0.4241 0.2281 -3.1120
H -1.5195 0.5568 1.0999
H 0.0596 1.3821 2.3784
H -1.2669 1.1957 -1.2875
O -1.0338 -1.6340 2.4730
C -0.9517 -0.0627 0.4010
C 1.3447 0.3502 -0.6758
S 3.1227 0.5887 -0.3445
H 0.4426 -1.5126 -3.3035
H 0.2650 2.3606 0.9309
C 2.1066 1.8248 1.9125
H -1.8447 -0.5756 -2.9713
H 1.0026 -0.5756 1.1966
H -3.1644 -2.9640 1.2603
C -2.9677 -2.0040 0.7882
C -1.5489 0.1806 -0.9946
H 4.0439 2.2472 1.0409
H -2.6349 0.2042 -0.8830

Harmonic vibrations (cm^-1): 50, 73, 81, 128, 156, 192, 206, 224, 244, 254, 287, 304, 308, 336, 343, 356, 400, 415, 448, 492, 500, 521, 540, 625, 697, 726, 744, 784, 804, 824, 831, 874, 904, 917, 937, 948, 970, 971, 992, 1023, 1057, 1070, 1088, 1106, 1119, 1147, 1162, 1174, 1190, 1214, 1227, 1237, 1261, 1267, 1299, 1308, 1319, 1330, 1350, 1355, 1359, 1366, 1381, 1388, 1392, 1400, 1404, 1413, 1462, 1463, 1471, 1484, 1488, 1493, 1496, 1502, 1529, 2997, 3020, 3028, 3029, 3030, 3032, 3036, 3040, 3046, 3061, 3068, 3070, 3080, 3082, 3099, 3102, 3165, 3176, 3523
Zero-point energy: 184.2 kcal/mol
Entropy at 298.15 K (vibrations below 60 cm^-1 counted as 60): 501.5 J/(mol K)
Rotational constants (GHz): 0.779, 0.386, 0.313